Effects of one substituent, calculated (isolated molecules, 298.15 K, from a machine-learned potential, ±2 kJ/mol)

Bond dissociation enthalpy:

{"substituent": "acetoxy", "molecule": "CC(=O)OC1CCN(F)CC1", "product": "CC(=O)OC1[CH]CN(F)CC1 + [H]", "bond_dissociation_enthalpy_kj_per_mol": 427.5}
{"substituent": "mercapto", "molecule": "FN1CCC(S)CC1", "product": "FN1C[CH]C(S)CC1 + [H]", "bond_dissociation_enthalpy_kj_per_mol": 422.2}
{"substituent": "aminomethyl", "molecule": "NCC1CCN(F)CC1", "product": "NCC1[CH]CN(F)CC1 + [H]", "bond_dissociation_enthalpy_kj_per_mol": 417.2}
{"substituent": "tert-butyl", "molecule": "CC(C)(C)C1CCN(F)CC1", "product": "CC(C)(C)C1[CH]CN(F)CC1 + [H]", "bond_dissociation_enthalpy_kj_per_mol": 416.9}
{"substituent": "formyl", "molecule": "O=CC1CCN(F)CC1", "product": "O=CC1[CH]CN(F)CC1 + [H]", "bond_dissociation_enthalpy_kj_per_mol": 421.5}
{"substituent": "acetamido", "molecule": "CC(=O)NC1CCN(F)CC1", "product": "CC(=O)NC1[CH]CN(F)CC1 + [H]", "bond_dissociation_enthalpy_kj_per_mol": 421.1}
{"substituent": "dimethylamino", "molecule": "CN(C)C1CCN(F)CC1", "product": "CN(C)C1[CH]CN(F)CC1 + [H]", "bond_dissociation_enthalpy_kj_per_mol": 416.3}
{"substituent": "hydroxymethyl", "molecule": "OCC1CCN(F)CC1", "product": "OCC1[CH]CN(F)CC1 + [H]", "bond_dissociation_enthalpy_kj_per_mol": 417.0}
{"substituent": "chloro", "molecule": "FN1CCC(Cl)CC1", "product": "FN1C[CH]C(Cl)CC1 + [H]", "bond_dissociation_enthalpy_kj_per_mol": 416.7}
{"substituent": "methyl", "molecule": "CC1CCN(F)CC1", "product": "CC1[CH]CN(F)CC1 + [H]", "bond_dissociation_enthalpy_kj_per_mol": 420.7}
{"substituent": "fluoro", "molecule": "FC1CCN(F)CC1", "product": "FC1[CH]CN(F)CC1 + [H]", "bond_dissociation_enthalpy_kj_per_mol": 425.5}
{"substituent": "carboxy", "molecule": "O=C(O)C1CCN(F)CC1", "product": "O=C(O)C1[CH]CN(F)CC1 + [H]", "bond_dissociation_enthalpy_kj_per_mol": 422.7}
{"substituent": "vinyl", "molecule": "C=CC1CCN(F)CC1", "product": "C=CC1[CH]CN(F)CC1 + [H]", "bond_dissociation_enthalpy_kj_per_mol": 421.4}
{"substituent": "trifluoromethyl", "molecule": "FN1CCC(C(F)(F)F)CC1", "product": "FN1C[CH]C(C(F)(F)F)CC1 + [H]", "bond_dissociation_enthalpy_kj_per_mol": 424.3}
{"substituent": "nitro", "molecule": "O=[N+]([O-])C1CCN(F)CC1", "product": "O=[N+]([O-])C1[CH]CN(F)CC1 + [H]", "bond_dissociation_enthalpy_kj_per_mol": 417.5}
{"substituent": "phenyl", "molecule": "FN1CCC(c2ccccc2)CC1", "product": "FN1C[CH]C(c2ccccc2)CC1 + [H]", "bond_dissociation_enthalpy_kj_per_mol": 419.2}
{"substituent": "methoxy", "molecule": "COC1CCN(F)CC1", "product": "COC1[CH]CN(F)CC1 + [H]", "bond_dissociation_enthalpy_kj_per_mol": 421.4}
{"substituent": "amino", "molecule": "NC1CCN(F)CC1", "product": "NC1[CH]CN(F)CC1 + [H]", "bond_dissociation_enthalpy_kj_per_mol": 422.3}
{"substituent": "H", "molecule": "FN1CCCCC1", "product": "FN1C[CH]CCC1 + [H]", "bond_dissociation_enthalpy_kj_per_mol": 419.6}
{"substituent": "ethyl", "molecule": "CCC1CCN(F)CC1", "product": "CCC1[CH]CN(F)CC1 + [H]", "bond_dissociation_enthalpy_kj_per_mol": 420.1}

{"substituent": "cyclobutyl", "molecule": "C=CC(OC(=O)CC(C)=O)C1CCC1", "product": "C=CC([O])C1CCC1 + CC(=O)C[C]=O", "bond_dissociation_enthalpy_kj_per_mol": 420.5}
{"substituent": "4-chlorophenyl", "molecule": "C=CC(OC(=O)CC(C)=O)c1ccc(Cl)cc1", "product": "C=CC([O])c1ccc(Cl)cc1 + CC(=O)C[C]=O", "bond_dissociation_enthalpy_kj_per_mol": 426.5}
{"substituent": "H", "molecule": "C=CCOC(=O)CC(C)=O", "product": "C=CC[O] + CC(=O)C[C]=O", "bond_dissociation_enthalpy_kj_per_mol": 418.1}
{"substituent": "methoxy", "molecule": "C=CC(OC)OC(=O)CC(C)=O", "product": "C=CC([O])OC + CC(=O)C[C]=O", "bond_dissociation_enthalpy_kj_per_mol": 411.3}
{"substituent": "cyanomethyl", "molecule": "C=CC(CC#N)OC(=O)CC(C)=O", "product": "C=CC([O])CC#N + CC(=O)C[C]=O", "bond_dissociation_enthalpy_kj_per_mol": 425.7}
{"substituent": "dimethylphosphino", "molecule": "C=CC(OC(=O)CC(C)=O)P(C)C", "product": "C=CC([O])P(C)C + CC(=O)C[C]=O", "bond_dissociation_enthalpy_kj_per_mol": 377.7}
{"substituent": "allyl", "molecule": "C=CCC(C=C)OC(=O)CC(C)=O", "product": "C=CCC([O])C=C + CC(=O)C[C]=O", "bond_dissociation_enthalpy_kj_per_mol": 421.3}

Deprotonation enthalpy:

{"substituent": "carboxy", "molecule": "O=CCNC(=O)OCC(=O)O", "product": "O=C[CH-]NC(=O)OCC(=O)O", "deprotonation_enthalpy_kj_per_mol": 1395.7}
{"substituent": "tert-butyl", "molecule": "CC(C)(C)COC(=O)NCC=O", "product": "CC(C)(C)COC(=O)N[CH-]C=O", "deprotonation_enthalpy_kj_per_mol": 1469.4}
{"substituent": "aminomethyl", "molecule": "NCCOC(=O)NCC=O", "product": "NCCOC(=O)N[CH-]C=O", "deprotonation_enthalpy_kj_per_mol": 1465.7}
{"substituent": "ethyl", "molecule": "CCCOC(=O)NCC=O", "product": "CCCOC(=O)N[CH-]C=O", "deprotonation_enthalpy_kj_per_mol": 1471.6}
{"substituent": "nitro", "molecule": "O=CCNC(=O)OC[N+](=O)[O-]", "product": "O=C[CH-]NC(=O)OC[N+](=O)[O-]", "deprotonation_enthalpy_kj_per_mol": 1438.8}
{"substituent": "methylsulfonyl", "molecule": "CS(=O)(=O)COC(=O)NCC=O", "product": "CS(=O)(=O)COC(=O)N[CH-]C=O", "deprotonation_enthalpy_kj_per_mol": 1429.5}
{"substituent": "amino", "molecule": "NCOC(=O)NCC=O", "product": "NCOC(=O)N[CH-]C=O", "deprotonation_enthalpy_kj_per_mol": 1462.3}
{"substituent": "carbamoyl", "molecule": "NC(=O)COC(=O)NCC=O", "product": "NC(=O)COC(=O)N[CH-]C=O", "deprotonation_enthalpy_kj_per_mol": 1414.2}
{"substituent": "ethynyl", "molecule": "C#CCOC(=O)NCC=O", "product": "C#CCOC(=O)N[CH-]C=O", "deprotonation_enthalpy_kj_per_mol": 1462.8}
{"substituent": "phenyl", "molecule": "O=CCNC(=O)OCc1ccccc1", "product": "O=C[CH-]NC(=O)OCc1ccccc1", "deprotonation_enthalpy_kj_per_mol": 1467.2}
{"substituent": "H", "molecule": "COC(=O)NCC=O", "product": "COC(=O)N[CH-]C=O", "deprotonation_enthalpy_kj_per_mol": 1473.1}
{"substituent": "vinyl", "molecule": "C=CCOC(=O)NCC=O", "product": "C=CCOC(=O)N[CH-]C=O", "deprotonation_enthalpy_kj_per_mol": 1468.8}
{"substituent": "acetamido", "molecule": "CC(=O)NCOC(=O)NCC=O", "product": "CC(=O)NCOC(=O)N[CH-]C=O", "deprotonation_enthalpy_kj_per_mol": 1447.9}
{"substituent": "mercapto", "molecule": "O=CCNC(=O)OCS", "product": "O=C[CH-]NC(=O)OCS", "deprotonation_enthalpy_kj_per_mol": 1456.4}
{"substituent": "cyclopropyl", "molecule": "O=CCNC(=O)OCC1CC1", "product": "O=C[CH-]NC(=O)OCC1CC1", "deprotonation_enthalpy_kj_per_mol": 1471.8}
{"substituent": "isopropyl", "molecule": "CC(C)COC(=O)NCC=O", "product": "CC(C)COC(=O)N[CH-]C=O", "deprotonation_enthalpy_kj_per_mol": 1470.5}
{"substituent": "chloro", "molecule": "O=CCNC(=O)OCCl", "product": "O=C[CH-]NC(=O)OCCl", "deprotonation_enthalpy_kj_per_mol": 1447.7}
{"substituent": "methoxy", "molecule": "COCOC(=O)NCC=O", "product": "COCOC(=O)N[CH-]C=O", "deprotonation_enthalpy_kj_per_mol": 1464.2}
{"substituent": "methyl", "molecule": "CCOC(=O)NCC=O", "product": "CCOC(=O)N[CH-]C=O", "deprotonation_enthalpy_kj_per_mol": 1473.0}
{"substituent": "methylthio", "molecule": "CSCOC(=O)NCC=O", "product": "CSCOC(=O)N[CH-]C=O", "deprotonation_enthalpy_kj_per_mol": 1461.4}